## Conformers (calculated, gas phase, atoms numbered as in the SMILES, hydrogens last, from a machine-learned potential, ±0.4 kJ/mol)

### CO[C@H](O)/C=C/C(=O)N(C)C

conformer	shape	energy above the lowest (kJ/mol)
1	C1-O2-C3-O4 -66°; O2-C3-O4-H16 -72°; O2-C3-C5-C6 -1°; C5-C6-C7-O8 -20°; C6-C7-N9-C10 178°	0.00
2	C1-O2-C3-O4 -67°; O2-C3-O4-H16 -63°; O2-C3-C5-C6 142°; C5-C6-C7-O8 12°; C6-C7-N9-C10 -174°	2.52
3	C1-O2-C3-O4 67°; O2-C3-O4-H16 60°; O2-C3-C5-C6 130°; C5-C6-C7-O8 6°; C6-C7-N9-C10 -173°	3.65
4	C1-O2-C3-O4 -66°; O2-C3-O4-H16 -67°; O2-C3-C5-C6 -125°; C5-C6-C7-O8 16°; C6-C7-N9-C10 -174°	5.31
5	C1-O2-C3-O4 -66°; O2-C3-O4-H16 -66°; O2-C3-C5-C6 -130°; C5-C6-C7-O8 -16°; C6-C7-N9-C10 177°	5.85

### CO[C@H](O)/C=C/C(=O)NC(C)=O

conformer	shape	energy above the lowest (kJ/mol)
1	C1-O2-C3-O4 66°; O2-C3-O4-H17 61°; O2-C3-C5-C6 131°; C5-C6-C7-O8 -1°; C6-C7-N9-C10 -180°	0.00
2	C1-O2-C3-O4 -67°; O2-C3-O4-H17 -67°; O2-C3-C5-C6 -2°; C5-C6-C7-O8 -2°; C6-C7-N9-C10 -3°	4.42
3	C1-O2-C3-O4 -67°; O2-C3-O4-H17 87°; O2-C3-C5-C6 131°; C5-C6-C7-O8 -4°; C6-C7-N9-C10 -180°	6.05
4	C1-O2-C3-O4 -68°; O2-C3-O4-H17 -64°; O2-C3-C5-C6 -127°; C5-C6-C7-O8 3°; C6-C7-N9-C10 1°	6.29
5	C1-O2-C3-O4 -68°; O2-C3-O4-H17 -62°; O2-C3-C5-C6 -130°; C5-C6-C7-O8 156°; C6-C7-N9-C10 176°	6.87